Geometry, computed (gas phase, Å, at the energy minimum):

CSN1CC[C@H](C(C)(C)C)C1, C9H19NS:

Rotational constants (GHz): 1.892, 0.516, 0.486

30
CSN1CC[C@H](C(C)(C)C)C1
H -0.04 2.24 0.30
H -2.56 1.37 -1.17
H 3.16 1.49 -0.59
N 1.11 1.04 1.57
C -1.36 -0.40 -0.78
H 0.02 -2.08 -0.94
H 0.90 0.99 -0.53
C -0.25 -0.85 1.54
H -0.99 1.39 -1.97
H 3.88 0.30 0.54
S 2.52 1.94 1.72
H 1.87 -0.88 1.06
C 3.60 1.34 0.39
C 0.31 1.21 0.37
H 1.56 -0.62 2.79
C -1.82 0.75 -1.68
H -0.81 -0.83 2.47
H -0.29 -1.87 1.16
C -0.82 0.18 0.53
C 1.19 -0.41 1.79
H -0.77 -1.63 -2.45
H -2.28 0.36 -2.59
C -2.57 -1.28 -0.47
H 4.50 1.96 0.46
H 0.54 -0.64 -1.82
H -3.35 -0.71 0.04
H -3.00 -1.69 -1.39
H -1.66 0.69 1.02
H -2.30 -2.12 0.17
C -0.33 -1.23 -1.53

CSN1CC[C@H](Cl)C1, C5H10ClNS:

Rotational constants (GHz): 2.289, 1.058, 0.879

18
CSN1CC[C@H](Cl)C1
C -0.22 -1.89 0.20
C -0.12 2.31 -1.17
C 0.28 -0.97 -0.90
Cl -2.12 -0.12 0.99
H -0.78 1.75 -1.83
H 0.12 3.26 -1.64
S 1.46 1.46 -0.94
H -1.07 -2.50 -0.09
C -0.54 -0.91 1.32
H -0.64 -1.37 2.30
H -0.56 -0.53 -1.44
N 1.05 0.04 -0.16
H 1.40 -0.19 1.91
H 0.93 -1.48 -1.62
H -0.61 2.49 -0.22
H 0.26 1.10 1.51
H 0.59 -2.54 0.54
C 0.59 0.10 1.24

Cl[C@H]1CCN(C2CC2)C1, C7H12ClN:

Rotational constants (GHz): 3.709, 0.689, 0.616

21
Cl[C@H]1CCN(C2CC2)C1
H 0.54 -1.12 -2.47
H 1.45 1.13 1.05
H -1.66 -0.80 0.71
C -0.62 1.87 1.15
Cl -3.35 1.30 1.18
H -1.96 1.92 -0.57
C 0.78 -1.20 -0.29
H -0.94 2.08 2.17
H 0.34 0.10 1.97
H -1.75 -0.42 -1.03
H -0.25 2.79 0.71
C -1.79 1.32 0.31
C 2.14 -1.17 -0.93
H 0.63 -1.93 0.50
C -1.35 -0.09 -0.08
C 0.43 0.76 1.09
C 0.95 -1.73 -1.68
H 2.88 -1.86 -0.58
N 0.10 0.05 -0.14
H 2.50 -0.20 -1.24
H 0.90 -2.79 -1.83